Tautomeric equilibria (computed, gas phase, 298.15 K, ±0.6 kcal/mol):

tautomer A: tautomer B | ΔH (A to B) (kcal/mol) | ΔG (A to B) (kcal/mol)
CC(O)=NCNS(=O)(=O)C[N+](=O)[O-]: CC(=O)NCNS(=O)(=O)C[N+](=O)[O-] | -15.8 | -15.8
C=C(O)NCNS(=O)(=O)C[N+](=O)[O-]: CC(=O)NCNS(=O)(=O)C[N+](=O)[O-] | -25.6 | -26.4
CC(O)=NCNS(=O)(=O)C=[N+]([O-])O: CC(=O)NCNS(=O)(=O)C[N+](=O)[O-] | -28.2 | -28.6
C=C(O)NCNS(=O)(=O)C=[N+]([O-])O: CC(=O)NCNS(=O)(=O)C[N+](=O)[O-] | -37.1 | -38.8
CC(O)=NCS(=O)(=O)NCBr: CC(=O)NCS(=O)(=O)NCBr | -12.3 | -12.9
C=C(O)NCS(=O)(=O)NCBr: CC(=O)NCS(=O)(=O)NCBr | -25.2 | -26.0